# Calculated bond dissociation enthalpies (isolated molecules, 298.15 K, ±0.5 kcal/mol)

## Oc1cncc(Cl)c1

| bond | radicals formed | bond dissociation enthalpy (kcal/mol) |
| --- | --- | --- |
| C-H | Oc1[c]c(Cl)cnc1 + [H] | 115.1 |
| C-O | [OH] + Clc1c[c]cnc1 | 111.1 |
| C-H | Oc1cn[c]c(Cl)c1 + [H] | 109.7 |
| C-H | Oc1[c]ncc(Cl)c1 + [H] | 107.0 |
| C-Cl | Oc1c[c]cnc1 + [Cl] | 96.1 |
| O-H | [O]c1cncc(Cl)c1 + [H] | 89.0 |

## CC#CC=C[N+](=O)[O-]

| bond | radicals formed | bond dissociation enthalpy (kcal/mol) |
| --- | --- | --- |
| C-C | [C]#CC + [CH]=C[N+](=O)[O-] | 140.4 |
| C-C | [CH3] + [C]#CC=C[N+](=O)[O-] | 128.1 |
| C-H | CC#CC=[C][N+](=O)[O-] + [H] | 118.2 |
| C-H | CC#C[C]=C[N+](=O)[O-] + [H] | 102.0 |
| C-H | [CH2]C#CC=C[N+](=O)[O-] + [H] | 87.7 |
| C-N | [CH]=CC#CC + O=[N+][O-] | 73.1 |

## O=C=CC=CCC(=O)O

| bond | radicals formed | bond dissociation enthalpy (kcal/mol) |
| --- | --- | --- |
| C-H | O=C=CC=[C]CC(=O)O + [H] | 111.1 |
| O-H | [O]C(=O)CC=CC=C=O + [H] | 109.5 |
| C-O | O=[C]CC=CC=C=O + [OH] | 109.0 |
| C-C | [CH]=C=O + [CH]=CCC(=O)O | 107.3 |
| C-H | O=C=C[C]=CCC(=O)O + [H] | 106.4 |
| C-C | [CH]=CC=C=O + [CH2]C(=O)O | 97.7 |
| C-H | O=C=[C]C=CCC(=O)O + [H] | 94.9 |
| C-H | O=C=CC=C[CH]C(=O)O + [H] | 77.6 |
| C-C | [CH2]C=CC=C=O + O=[C]O | 73.8 |